## Isomers, calculated (gas phase, 298.15 K, ±1.2 kJ/mol)

### C12H23P

isomer                            enthalpy above the lowest of these (kJ/mol)
C=C[C@@H](C[C@H](C=C)P(C)C)C(C)C  0.0
C=C[C@H](C[C@H](C=C)C(C)C)P(C)C   3.2

### C9H7F3O2

isomer                     enthalpy above the lowest of these (kJ/mol)
FC(F)(F)O/C=C\C=C\c1ccco1  0.0
FC(F)(F)O/C=C/C=C/c1ccco1  1.2
FC(F)(F)O/C=C\C=C/c1ccco1  5.7
FC(F)(F)O/C=C/C=C\c1ccco1  7.1

### C14H16N6O

isomer                                      enthalpy above the lowest of these (kJ/mol)
O=C(c1ccnc2cncnc12)N1CN[C@@H]2NCC[C@@H]2C1  0.0
O=C(c1ccnc2cncnc12)N1CN[C@@H]2NCC[C@H]2C1   10.8

### C14H18N4O5

isomer                                               enthalpy above the lowest of these (kJ/mol)
Cc1cc(O)c(OC(=O)[C@@H]2CCN[C@H](NCc3ccn[nH]3)O2)o1   0.0
Cc1cc(O)c(OC(=O)[C@@H]2CCN[C@@H](NCc3ccn[nH]3)O2)o1  2.0

### C4H8N2O2

isomer                  enthalpy above the lowest of these (kJ/mol)
CC(=O)CNC(N)=O          0.0
C/C(=C\[N+](=O)[O-])CN  398.7

### C6H10O4S

isomer                   enthalpy above the lowest of these (kJ/mol)
CC(=O)OC/C=C/S(C)(=O)=O  0.0
CC(=O)OC/C=C\S(C)(=O)=O  4.4